**Calculated geometry and vibrations (isolated molecules, Å, at the energy minimum)**

C[C@H]1CCC[C@@H](F)C1, C7H13F

21
C7H13F
C -1.97 1.06 -0.96
C -0.94 0.08 -0.42
C 0.34 0.09 -1.25
C 1.39 -0.86 -0.70
C 1.70 -0.54 0.76
C 0.43 -0.57 1.58
F 0.73 -0.23 2.90
C -0.61 0.38 1.04
H -2.89 1.03 -0.37
H -2.22 0.84 -1.99
H -1.58 2.08 -0.91
H -1.36 -0.93 -0.47
H 0.74 1.11 -1.26
H 0.10 -0.16 -2.29
H 1.02 -1.89 -0.78
H 2.30 -0.81 -1.29
H 2.42 -1.25 1.18
H 2.13 0.45 0.84
H 0.03 -1.59 1.61
H -0.22 1.40 1.12
H -1.51 0.33 1.66

Harmonic vibrations (cm^-1): 150, 155, 240, 258, 285, 367, 408, 418, 451, 489, 546, 793, 857, 871, 896, 923, 959, 993, 998, 1046, 1063, 1087, 1132, 1137, 1190, 1202, 1242, 1286, 1292, 1300, 1337, 1346, 1380, 1384, 1395, 1410, 1414, 1416, 1488, 1492, 1499, 1505, 1507, 1513, 3000, 3014, 3026, 3026, 3029, 3034, 3043, 3071, 3086, 3086, 3099, 3103, 3110
Zero-point energy: 502 kJ/mol
Entropy at 298.15 K (vibrations below 60 cm^-1 counted as 60): 358.7 J/(mol K)
Rotational constants (GHz): 3.013, 1.602, 1.126

CC(=N)P(C)C, C4H10NP

16
C4H10NP
C 0.54 -1.43 -1.01
C 1.21 -0.27 -0.32
N 2.43 -0.01 -0.61
P 0.29 0.80 0.88
C -0.97 -0.37 1.54
C -0.76 1.71 -0.32
H 1.20 -1.83 -1.76
H 0.30 -2.21 -0.28
H -0.40 -1.12 -1.47
H 2.76 0.78 -0.05
H -1.55 -0.85 0.75
H -0.49 -1.13 2.15
H -1.65 0.19 2.18
H -0.13 2.37 -0.92
H -1.47 2.32 0.23
H -1.31 1.04 -0.98

Harmonic vibrations (cm^-1): 44, 165, 180, 199, 205, 234, 258, 367, 404, 492, 628, 691, 725, 824, 861, 905, 924, 969, 986, 1080, 1101, 1316, 1326, 1350, 1407, 1464, 1467, 1475, 1479, 1485, 1491, 1645, 3030, 3034, 3038, 3104, 3117, 3122, 3128, 3133, 3144, 3411
Zero-point energy: 355 kJ/mol
Entropy at 298.15 K (vibrations below 60 cm^-1 counted as 60): 372.9 J/(mol K)
Rotational constants (GHz): 3.734, 2.185, 1.905

O=C(NC1CCCCCCC1)c1ccccn1, C14H20N2O

37
C14H20N2O
O -1.47 -2.11 1.37
C -1.32 -0.89 1.46
N -0.82 -0.11 0.49
C -0.38 -0.63 -0.79
C 1.01 -1.25 -0.65
C 2.16 -0.25 -0.49
C 3.00 -0.01 -1.74
C 2.33 0.64 -2.95
C 1.24 -0.20 -3.62
C -0.20 0.17 -3.26
C -0.50 0.51 -1.80
C -1.72 -0.16 2.71
C -2.30 -0.87 3.76
C -2.66 -0.17 4.90
C -2.42 1.19 4.96
C -1.82 1.81 3.87
N -1.48 1.16 2.76
H -0.75 0.87 0.71
H -1.08 -1.43 -1.06
H 0.96 -1.91 0.22
H 1.20 -1.91 -1.50
H 1.77 0.71 -0.11
H 2.83 -0.61 0.29
H 3.42 -0.97 -2.06
H 3.85 0.62 -1.45
H 1.92 1.62 -2.67
H 3.11 0.85 -3.68
H 1.43 -1.26 -3.42
H 1.33 -0.09 -4.71
H -0.87 -0.63 -3.58
H -0.48 1.05 -3.84
H 0.14 1.33 -1.48
H -1.52 0.88 -1.74
H -2.46 -1.93 3.64
H -3.12 -0.69 5.73
H -2.68 1.77 5.83
H -1.62 2.87 3.88

Harmonic vibrations (cm^-1): 29, 32, 54, 77, 113, 159, 174, 211, 217, 231, 256, 301, 321, 352, 380, 410, 427, 454, 474, 497, 543, 573, 603, 628, 698, 713, 738, 762, 777, 812, 823, 834, 863, 887, 896, 919, 927, 976, 988, 996, 1014, 1022, 1029, 1040, 1062, 1094, 1108, 1110, 1120, 1141, 1154, 1162, 1173, 1191, 1206, 1249, 1265, 1273, 1286, 1299, 1304, 1321, 1323, 1352, 1367, 1378, 1383, 1392, 1395, 1405, 1411, 1424, 1469, 1486, 1490, 1493, 1497, 1498, 1502, 1515, 1527, 1566, 1618, 1642, 1734, 3010, 3019, 3023, 3024, 3030, 3044, 3050, 3057, 3060, 3061, 3068, 3070, 3076, 3087, 3102, 3178, 3196, 3212, 3226, 3592
Zero-point energy: 854 kJ/mol
Entropy at 298.15 K (vibrations below 60 cm^-1 counted as 60): 517.5 J/(mol K)
Rotational constants (GHz): 1.159, 0.204, 0.199

C[C@]1(C(=O)O)CCSC1, C6H10O2S

19
C6H10O2S
C -1.50 -1.00 -0.55
C -0.30 -0.20 -0.03
C -0.82 1.09 0.57
O -0.73 2.18 0.07
O -1.46 0.89 1.74
C 0.70 0.12 -1.14
C 1.96 0.69 -0.48
S 2.10 -0.12 1.15
C 0.51 -0.99 1.00
H -1.14 -1.92 -1.02
H -2.17 -1.26 0.27
H -2.05 -0.43 -1.29
H -1.76 1.75 2.03
H 0.94 -0.81 -1.65
H 0.29 0.82 -1.86
H 1.87 1.76 -0.33
H 2.85 0.48 -1.07
H 0.67 -2.01 0.64
H 0.03 -1.03 1.97

Harmonic vibrations (cm^-1): 63, 85, 165, 228, 250, 268, 292, 362, 447, 471, 557, 578, 606, 706, 735, 758, 787, 843, 904, 923, 963, 1012, 1025, 1094, 1118, 1138, 1168, 1203, 1257, 1270, 1284, 1319, 1354, 1388, 1413, 1476, 1493, 1501, 1506, 1513, 1807, 3040, 3052, 3061, 3085, 3116, 3119, 3131, 3142, 3142, 3770
Zero-point energy: 413 kJ/mol
Entropy at 298.15 K (vibrations below 60 cm^-1 counted as 60): 392.1 J/(mol K)
Rotational constants (GHz): 1.960, 1.196, 1.157

C#CC/C=C(/C)OC(F)(F)F, C7H7F3O

18
C7H7F3O
C 3.13 -1.84 1.32
C 2.13 -1.18 1.46
C 0.90 -0.40 1.62
C -0.16 -0.83 0.64
C -0.84 -0.02 -0.15
C -1.90 -0.43 -1.11
O -0.61 1.36 -0.01
C -0.40 2.09 -1.12
F 0.43 1.49 -1.97
F 0.12 3.25 -0.75
F -1.53 2.34 -1.79
H 4.01 -2.42 1.20
H 1.12 0.66 1.49
H 0.53 -0.53 2.64
H -0.39 -1.89 0.59
H -2.84 0.08 -0.90
H -2.06 -1.51 -1.03
H -1.63 -0.21 -2.14

Harmonic vibrations (cm^-1): 20, 42, 75, 117, 173, 207, 232, 270, 319, 337, 421, 443, 488, 518, 566, 596, 639, 645, 656, 716, 798, 861, 922, 954, 1004, 1026, 1074, 1116, 1192, 1209, 1246, 1273, 1301, 1320, 1372, 1430, 1479, 1488, 1502, 1759, 2180, 3043, 3053, 3113, 3124, 3150, 3198, 3466
Zero-point energy: 336 kJ/mol
Entropy at 298.15 K (vibrations below 60 cm^-1 counted as 60): 439.1 J/(mol K)
Rotational constants (GHz): 1.891, 0.622, 0.541

C#CC/C=C(\C)OC(F)(F)F, C7H7F3O

18
C7H7F3O
C -1.93 -3.04 -0.61
C -1.51 -2.22 0.17
C -1.01 -1.21 1.11
C -0.77 0.10 0.43
C 0.39 0.75 0.39
C 1.70 0.40 0.99
O 0.41 2.02 -0.24
C 0.55 2.02 -1.58
F 0.70 3.27 -1.97
F -0.50 1.50 -2.21
F 1.62 1.32 -1.98
H -2.29 -3.76 -1.30
H -1.75 -1.08 1.90
H -0.10 -1.58 1.58
H -1.62 0.56 -0.07
H 2.47 0.34 0.21
H 2.00 1.17 1.69
H 1.66 -0.55 1.51

Harmonic vibrations (cm^-1): 22, 45, 57, 104, 158, 165, 263, 287, 317, 338, 355, 452, 473, 527, 553, 618, 635, 650, 659, 695, 830, 860, 928, 949, 960, 1044, 1073, 1118, 1182, 1203, 1245, 1270, 1308, 1321, 1382, 1434, 1475, 1486, 1499, 1751, 2180, 3046, 3055, 3109, 3122, 3161, 3197, 3465
Zero-point energy: 335 kJ/mol
Entropy at 298.15 K (vibrations below 60 cm^-1 counted as 60): 444.2 J/(mol K)
Rotational constants (GHz): 1.898, 0.613, 0.534